**Computed conformers of FC(F)(F)Oc1ccc(C(F)(F)F)o1 (isolated molecules, atoms numbered as in the SMILES, hydrogens last, machine-learned potential, ±0.1 kcal/mol)**

conformer	shape	ΔE (kcal/mol)
1	F1-C2-O5-C6 -61°; C2-O5-C6-C7 0°; C8-C9-C10-F11 -120°	0.00
2	F1-C2-O5-C6 -61°; C2-O5-C6-C7 -180°; C8-C9-C10-F11 -1°	1.51
3	F1-C2-O5-C6 -61°; C2-O5-C6-C7 180°; C8-C9-C10-F11 -180°	3.36